Bonds broken and formed, calculated (isolated molecules, 298.15 K, bond dissociation enthalpies in kJ/mol, ±2 kJ/mol)

O=CC1CC(Br)C(=O)O1 + CCl (chloromethane) -> CC=O (acetaldehyde) + O=C1OC(Cl)CC1Br; broken C-C in O=CC1CC(Br)C(=O)O1 335.2, C-Cl in CCl (chloromethane) 349.7; formed C-C in CC=O (acetaldehyde) 353.0, C-Cl in O=C1OC(Cl)CC1Br 345.6; ΔH 684.9 - 698.6 = -13.7 kJ/mol